Computed tautomeric equilibria (gas phase, 298.15 K, ±1.7 kJ/mol)

tautomer A: tautomer B, ΔH (A to B) (kJ/mol), ΔG (A to B) (kJ/mol)
CC(N)C(=O)OC=CO: CC(N)C(=O)OCC=O, -29, -28
CC(=N)C(O)OC=CO: CC(N)C(=O)OCC=O, -96, -98
CC(N)=C(O)OC=CO: CC(N)C(=O)OCC=O, -122, -122
CC(N)=C(O)OCC=O: CC(N)C(=O)OCC=O, -98, -100
CCC=C(O)NCBr: CCCC(=O)NCBr, -92, -93
CCCC(O)=NCBr: CCCC(=O)NCBr, -52, -55
CS(=O)CC(O)=NCOC(F)(F)F: CS(=O)CC(=O)NCOC(F)(F)F, -51, -52
CS(=O)C=C(O)NCOC(F)(F)F: CS(=O)CC(=O)NCOC(F)(F)F, -67, -68
CC(C)(C)CNC(O)=C(N)C(F)(F)F: CC(C)(C)CNC(=O)C(N)C(F)(F)F, -76, -77
CC(C)(C)CN=C(O)C(N)C(F)(F)F: CC(C)(C)CNC(=O)C(N)C(F)(F)F, -58, -58
CC(C)(C)CNC(O)C(=N)C(F)(F)F: CC(C)(C)CNC(=O)C(N)C(F)(F)F, -121, -121
CCC1CC(F)=C(O)O1: CCC1CC(F)C(=O)O1, -117, -115
N=C(O)C12CSCCC1CCS2: NC(=O)C12CSCCC1CCS2, -55, -57